Proton affinities of C=CC=CC=CC#N (calculated, gas phase, 298.15 K, from a machine-learned potential, ±0.5 kcal/mol):

ion formed: atom; proton affinity (kcal/mol)
- C=CC=CC=CC#[NH+]: N; 198.5